Calculated reaction thermochemistry (gas phase, 298.15 K, from a machine-learned potential, ±3 kJ/mol)

reaction: ΔH (kJ/mol) | Gibbs energy of reaction (kJ/mol)
O=C(Br)Cc1ccc(Cl)cc1 + O[N+](=O)[O-] = O=C(Br)Cc1ccc(Cl)cc1[N+](=O)[O-] + O: -111.8 | -103.0
Cc1ccc(CC(=O)C=[N+]=[N-])cc1 + C = CC=[N+]=[N-] + Cc1ccc(CC=O)cc1: 79.3 | 64.4
CC(C)CNCCN + ClCl = CC(C)C(Cl)NCCN + Cl: -150.7 | -146.6
COCNC(=O)OC[N+](=O)[O-] + ClCl = O=C(NCOCCl)OC[N+](=O)[O-] + Cl: -127.4 | -123.2